Distorted molecules, calculated positions (Å) and forces (eV/Å, ±0.009). Atoms in the order of the SMILES, hydrogens last

**C=CC/C=C/N(C)COC(C)=O**

Energy above the relaxed shape: 9.14 eV

atom x y z Fx Fy Fz
C1 -2.32 2.53 -2.17 -0.32 1.90 -3.07
C2 -2.70 2.07 -1.00 1.28 1.68 0.86
C3 -2.73 0.74 -0.65 -4.70 -10.19 -0.02
C4 -1.84 -0.07 0.41 -4.06 2.62 -3.43
C5 -0.74 0.45 0.70 6.41 5.42 -1.21
N6 0.35 -0.07 1.39 -2.14 3.82 0.94
C7 -0.08 -1.18 2.18 10.38 -4.39 -5.29
C8 1.63 0.57 1.29 -9.24 -2.47 -7.53
O9 2.12 -0.15 -0.15 1.72 -0.19 1.44
C10 2.86 -1.20 0.03 0.08 -4.79 3.38
C11 3.26 -1.83 -1.38 3.28 -0.79 -0.18
O12 3.05 -1.95 1.34 -0.94 4.68 -7.10
H13 -2.43 1.84 -3.10 0.94 1.20 1.84
H14 -2.12 3.65 -2.35 -0.65 -2.06 0.21
H15 -2.90 2.55 -0.08 0.26 2.22 0.56
H16 -3.85 0.42 -0.32 1.91 1.25 -0.02
H17 -2.87 0.01 -1.58 1.20 1.46 1.24
H18 -2.03 -1.01 0.73 -1.62 -3.04 0.64
H19 -0.52 1.46 0.16 -0.14 -1.62 1.19
H20 0.02 -2.09 1.17 -0.95 1.67 3.11
H21 -0.97 -1.27 2.59 -3.88 0.43 2.23
H22 0.96 -1.49 2.65 -2.80 0.11 0.17
H23 1.64 1.45 0.81 0.08 3.53 -0.24
H24 2.11 0.13 1.91 7.12 -3.77 7.52
H25 3.91 -2.91 -1.17 -2.12 3.22 -0.70
H26 2.38 -1.97 -2.09 0.91 0.06 1.40
H27 4.02 -1.07 -2.02 -2.01 -1.96 2.08

**C=CCC[C@H](CO)c1ccccc1**

Energy above the relaxed shape: 1.94 eV

atom x y z Fx Fy Fz
C1 1.99 1.49 -2.14 0.57 -0.39 0.45
C2 2.49 0.53 -1.36 2.04 0.66 0.95
C3 1.91 -0.78 -1.00 -2.09 1.25 -3.30
C4 1.62 -0.97 0.40 -0.38 -2.46 2.22
C5 0.57 0.01 0.93 4.67 1.86 3.15
C6 0.50 -0.26 2.45 -5.03 0.00 -0.04
O7 -0.39 0.79 3.12 4.41 -1.44 0.66
C8 -0.70 0.01 0.28 -0.71 -0.95 0.00
C9 -1.20 1.15 -0.24 -1.35 3.26 -1.36
C10 -2.48 1.19 -0.81 0.99 -1.38 -0.08
C11 -3.21 -0.01 -0.91 -3.22 1.62 -1.46
C12 -2.76 -1.21 -0.43 4.39 3.66 1.78
C13 -1.48 -1.13 0.24 -1.32 -2.73 -0.80
H14 1.04 1.42 -2.63 -0.55 -0.35 -0.13
H15 2.52 2.40 -2.33 0.31 0.25 0.06
H16 3.51 0.65 -0.83 -1.45 0.35 -1.01
H17 1.00 -0.91 -1.62 -0.16 0.30 0.47
H18 2.47 -1.54 -1.43 1.80 -1.60 -0.36
H19 1.13 -2.04 0.49 1.16 1.75 0.18
H20 2.61 -0.96 0.98 -1.64 0.06 -0.40
H21 1.09 1.09 0.94 -1.30 -2.02 -0.51
H22 0.01 -1.27 2.66 0.49 1.19 -0.46
H23 1.39 -0.30 2.97 1.93 0.58 0.73
H24 -1.18 0.74 2.67 -2.67 -0.18 -1.51
H25 -0.68 2.15 -0.28 -0.09 -1.43 0.40
H26 -2.78 2.10 -1.27 -0.58 0.31 -0.08
H27 -4.27 0.06 -1.38 1.93 -0.23 0.71
H28 -3.32 -2.03 -0.36 -1.96 -3.10 -0.10
H29 -1.11 -2.11 0.64 -0.19 1.16 -0.15

**CC(=O)C[C@H](C)OO**

Energy above the relaxed shape: 2.96 eV

atom x y z Fx Fy Fz
C1 2.40 0.49 0.68 -2.77 5.23 3.04
C2 1.17 -0.11 1.09 -0.84 -3.91 -0.63
O3 1.21 -1.23 1.64 -1.01 1.96 -0.33
C4 -0.13 0.49 0.50 0.12 -4.89 5.47
C5 -0.58 -0.05 -0.72 2.76 0.79 -6.40
C6 -1.98 0.35 -1.18 1.70 2.81 0.09
O7 -0.25 -1.51 -0.87 0.82 4.43 -3.08
O8 -1.06 -2.14 -0.01 -2.64 -1.76 1.23
H9 2.22 1.56 1.32 1.29 -2.28 -1.61
H10 2.21 0.80 -0.29 0.68 0.49 -2.14
H11 3.21 -0.03 0.99 2.48 -1.20 0.38
H12 -0.89 0.21 1.23 -0.22 -0.85 0.53
H13 -0.23 1.43 0.71 0.20 5.71 -0.34
H14 0.19 0.46 -1.52 -1.62 -1.62 1.15
H15 -2.60 -0.27 -0.65 -2.15 -1.16 1.32
H16 -2.02 0.10 -2.21 -0.36 -0.05 -0.97
H17 -2.24 1.52 -1.03 0.81 -2.86 -0.14
H18 -0.39 -2.27 0.62 0.76 -0.84 2.42

**O=C[C@H](CCl)Cc1ccc(C(F)(F)F)cc1**

Energy above the relaxed shape: 0.28 eV

atom x y z Fx Fy Fz
O1 0.43 0.36 -4.45 0.00 0.01 0.00
C2 0.85 1.12 -3.61 0.00 0.01 0.00
C3 0.60 0.97 -2.13 -0.01 0.01 0.00
C4 1.85 1.33 -1.35 0.01 0.02 -0.01
Cl5 3.20 0.22 -1.73 0.00 -0.01 0.01
C6 0.01 -0.40 -1.79 -0.01 0.00 0.00
C7 -0.34 -0.52 -0.33 0.02 -0.01 0.02
C8 -1.51 0.05 0.16 -0.01 0.01 -0.01
C9 -1.82 -0.02 1.51 0.02 -0.01 -0.06
C10 -0.96 -0.66 2.39 -0.31 -0.04 -0.28
C11 -1.29 -0.78 3.84 -3.25 -0.67 -2.75
F12 -0.30 -0.58 4.55 4.72 0.97 3.32
F13 -1.74 -2.01 4.15 -0.50 -0.52 -0.12
F14 -2.24 0.09 4.22 -0.69 0.27 -0.08
C15 0.21 -1.24 1.91 -0.01 0.03 0.00
C16 0.52 -1.17 0.56 -0.02 0.03 -0.01
H17 1.44 2.01 -3.90 -0.01 -0.01 0.00
H18 -0.14 1.75 -1.87 0.01 -0.01 0.00
H19 1.68 1.27 -0.28 0.00 0.00 0.00
H20 2.20 2.33 -1.60 -0.01 -0.02 0.00
H21 0.74 -1.17 -2.07 0.01 0.00 0.00
H22 -0.87 -0.56 -2.41 0.00 0.00 -0.01
H23 -2.19 0.55 -0.52 0.00 0.00 -0.01
H24 -2.74 0.42 1.89 0.01 -0.01 0.00
H25 0.88 -1.74 2.60 0.01 -0.02 0.00
H26 1.44 -1.61 0.19 0.01 -0.01 -0.01

**Fc1cccc(S)c1**

Energy above the relaxed shape: 1.78 eV

atom x y z Fx Fy Fz
F1 0.24 -1.46 2.34 -0.33 1.79 -2.28
C2 0.05 -0.47 1.09 1.36 -7.25 8.75
C3 -0.28 0.68 1.54 -1.42 5.34 0.00
C4 -0.43 1.52 0.45 -0.31 1.21 -0.30
C5 -0.22 1.06 -0.84 -0.04 0.14 -0.05
C6 0.14 -0.27 -1.06 0.10 -0.08 -1.24
S7 0.39 -0.80 -2.72 -0.01 0.05 -0.06
C8 0.30 -1.13 0.03 0.59 -0.95 -5.20
H9 -0.44 1.02 2.56 0.14 -0.48 -0.06
H10 -0.72 2.55 0.60 -0.01 0.06 -0.09
H11 -0.35 1.72 -1.69 0.00 -0.02 0.02
H12 0.70 -2.07 -2.43 0.00 0.00 0.01
H13 0.58 -2.17 -0.09 -0.08 0.19 0.50

**CN(C)[C@H](O)/C=C\CC#N**

Energy above the relaxed shape: 2.44 eV

atom x y z Fx Fy Fz
C1 -1.21 -1.87 0.22 -1.59 1.87 -1.58
N2 -0.21 -0.77 0.03 -1.17 -0.27 2.24
C3 1.08 -1.36 0.17 0.35 -0.06 -1.62
C4 -0.37 0.12 -1.10 -6.94 -6.14 -0.85
O5 -0.22 -0.69 -2.30 0.70 0.37 -1.06
C6 0.41 1.23 -1.20 2.91 6.35 6.16
C7 0.61 2.14 -0.06 -4.01 -6.70 -3.61
C8 -0.19 1.94 1.24 0.63 4.13 -1.61
C9 0.69 1.44 2.23 -7.02 3.71 -7.82
N10 1.30 1.05 3.02 7.44 -4.60 9.20
H11 -1.10 -2.56 -0.63 0.07 -0.47 0.24
H12 -2.29 -1.46 0.10 1.65 -0.39 0.38
H13 -1.16 -2.42 1.17 0.45 0.59 -0.41
H14 1.26 -2.10 -0.62 0.09 -0.04 -0.17
H15 1.17 -1.88 1.08 0.08 -0.31 1.34
H16 1.83 -0.61 0.08 0.68 0.44 0.17
H17 -1.53 0.37 -1.15 2.01 -0.06 0.63
H18 -0.97 -1.28 -2.50 0.22 0.62 0.63
H19 1.02 1.33 -2.02 1.32 0.48 -2.12
H20 1.29 2.87 -0.17 2.37 2.81 -0.12
H21 -0.45 3.03 1.51 0.18 -1.57 0.08
H22 -1.10 1.42 1.13 -0.41 -0.76 -0.10

**C=CCCOC(=O)CC1CCC1**

Energy above the relaxed shape: 3.56 eV

atom x y z Fx Fy Fz
C1 0.53 -3.24 -1.21 -4.93 0.71 -2.00
C2 1.63 -2.92 -0.62 3.01 -5.13 2.51
C3 2.58 -1.89 -0.94 -3.31 4.02 -0.91
C4 2.75 -1.02 0.26 5.16 -2.06 1.84
O5 1.70 -0.65 1.02 -2.67 2.09 -0.46
C6 1.00 0.51 0.43 -1.49 -4.95 5.44
O7 1.41 1.03 -0.49 1.56 2.80 -4.07
C8 -0.26 0.73 1.25 -1.39 -0.21 0.47
C9 -1.12 1.85 0.56 1.76 -2.75 -0.58
C10 -1.87 1.32 -0.81 3.30 8.03 -0.10
C11 -3.03 2.28 -0.32 1.05 -1.16 1.03
C12 -2.44 2.23 1.11 -0.79 -5.43 0.30
H13 -0.17 -4.04 -0.92 0.99 0.28 -0.04
H14 0.04 -2.52 -1.91 0.70 -0.64 0.36
H15 1.97 -3.88 0.09 -0.32 2.93 -1.31
H16 2.06 -1.09 -1.62 0.66 -1.83 0.17
H17 3.50 -2.13 -1.39 1.13 -0.65 -0.29
H18 3.44 -0.26 0.07 0.20 2.02 -0.96
H19 3.50 -1.55 0.91 -1.22 -0.29 0.26
H20 0.04 0.99 2.28 0.11 0.28 -0.38
H21 -0.85 -0.27 1.48 1.17 1.75 -1.07
H22 -0.42 2.67 0.43 -0.24 0.24 -0.62
H23 -2.02 0.32 -0.79 -0.66 -3.23 -0.27
H24 -1.30 1.84 -1.71 -1.35 -2.07 1.47
H25 -2.95 3.30 -0.67 -0.22 -0.07 -0.60
H26 -3.93 1.77 -0.45 -1.80 0.23 -0.17
H27 -2.74 1.21 1.74 -0.04 2.24 -1.77
H28 -2.49 2.92 1.85 -0.40 2.85 1.75